## Bond strengths, computed (isolated molecules, 298.15 K, ±2 kJ/mol)

### C#CCC1CCC=CC1C1CC1

bond: radicals formed, bond dissociation enthalpy (kJ/mol)
- C-H: [C]#CCC1CCC=CC1C1CC1 + hydrogen atom ([H]), 556
- C-C: [C]#C + [CH2]C1CCC=CC1C1CC1, 529
- C-H: C#CCC1CCC=[C]C1C1CC1 + hydrogen atom ([H]), 460
- C-H: C#CCC1CC[C]=CC1C1CC1 + hydrogen atom ([H]), 457
- C-H: C#CCC1CCC=CC1C1[CH]C1 + hydrogen atom ([H]), 455
- C-H: C#CCC1CCC=CC1[C]1CC1 + hydrogen atom ([H]), 446
- C-H: C#CCC1[CH]CC=CC1C1CC1 + hydrogen atom ([H]), 415
- C-H: C#CC[C]1CCC=CC1C1CC1 + hydrogen atom ([H]), 413
- C-H: C#C[CH]C1CCC=CC1C1CC1 + hydrogen atom ([H]), 375
- C-H: C#CCC1C[CH]C=CC1C1CC1 + hydrogen atom ([H]), 357
- C-C: C#CCC1[CH]C=CCC1 + [CH]1CC1, 349
- C-H: C#CCC1CCC=C[C]1C1CC1 + hydrogen atom ([H]), 348
- C-C: C#C[CH2] + [CH]1CCC=CC1C1CC1, 330

### C#CCC1CCC=CC1N

- C-H: [C]#CCC1CCC=CC1N + hydrogen atom ([H]), 556
- C-C: [C]#C + [CH2]C1CCC=CC1N, 527
- C-H: C#CCC1CCC=[C]C1N + hydrogen atom ([H]), 459
- C-H: C#CCC1CC[C]=CC1N + hydrogen atom ([H]), 456
- N-H: C#CCC1CCC=CC1[NH] + hydrogen atom ([H]), 420
- C-H: C#CCC1[CH]CC=CC1N + hydrogen atom ([H]), 415
- C-H: C#CC[C]1CCC=CC1N + hydrogen atom ([H]), 412
- C-H: C#C[CH]C1CCC=CC1N + hydrogen atom ([H]), 374
- C-H: C#CCC1C[CH]C=CC1N + hydrogen atom ([H]), 352
- C-C: C#C[CH2] + NC1[CH]CCC=C1, 331
- C-H: C#CCC1CCC=C[C]1N + hydrogen atom ([H]), 325
- C-N: C#CCC1[CH]C=CCC1 + amino radical ([NH2]), 299